Computed bond dissociation enthalpy by substituent (isolated molecules, 298.15 K, ±0.03 eV):

substituent: molecule; product; bond dissociation enthalpy (eV)
vinyl: C=CC(NC(=O)c1ccccc1)C(=O)O; C=CC(NC(=O)c1c[c]ccc1)C(=O)O + [H]; 4.895
methoxy: COC(NC(=O)c1ccccc1)C(=O)O; COC(NC(=O)c1c[c]ccc1)C(=O)O + [H]; 4.898
ethynyl: C#CC(NC(=O)c1ccccc1)C(=O)O; C#CC(NC(=O)c1c[c]ccc1)C(=O)O + [H]; 4.899
chloro: O=C(NC(Cl)C(=O)O)c1ccccc1; O=C(NC(Cl)C(=O)O)c1c[c]ccc1 + [H]; 4.901
trifluoromethyl: O=C(NC(C(=O)O)C(F)(F)F)c1ccccc1; O=C(NC(C(=O)O)C(F)(F)F)c1c[c]ccc1 + [H]; 4.901
cyclopropyl: O=C(NC(C(=O)O)C1CC1)c1ccccc1; O=C(NC(C(=O)O)C1CC1)c1c[c]ccc1 + [H]; 4.910
methylthio: CSC(NC(=O)c1ccccc1)C(=O)O; CSC(NC(=O)c1c[c]ccc1)C(=O)O + [H]; 4.929
mercapto: O=C(NC(S)C(=O)O)c1ccccc1; O=C(NC(S)C(=O)O)c1c[c]ccc1 + [H]; 4.972

tert-butyl: CC(C)(C)COC(=O)c1cccc(C(=O)O)c1; CC(C)(C)COC(=O)c1[c]c(C(=O)O)ccc1 + [H]; 4.973
ethyl: CCCOC(=O)c1cccc(C(=O)O)c1; CCCOC(=O)c1[c]c(C(=O)O)ccc1 + [H]; 4.978
methoxy: COCOC(=O)c1cccc(C(=O)O)c1; COCOC(=O)c1[c]c(C(=O)O)ccc1 + [H]; 4.979
cyclopropyl: O=C(O)c1cccc(C(=O)OCC2CC2)c1; O=C(O)c1[c]c(C(=O)OCC2CC2)ccc1 + [H]; 4.981
dimethylamino: CN(C)COC(=O)c1cccc(C(=O)O)c1; CN(C)COC(=O)c1[c]c(C(=O)O)ccc1 + [H]; 4.984
bromo: O=C(O)c1cccc(C(=O)OCBr)c1; O=C(O)c1[c]c(C(=O)OCBr)ccc1 + [H]; 4.987
methylsulfonyl: CS(=O)(=O)COC(=O)c1cccc(C(=O)O)c1; CS(=O)(=O)COC(=O)c1[c]c(C(=O)O)ccc1 + [H]; 4.988
hydroxy: O=C(O)c1cccc(C(=O)OCO)c1; O=C(O)c1[c]c(C(=O)OCO)ccc1 + [H]; 4.991

methylsulfonyl: CS(=O)(=O)CNC(=O)CC=[N+]=[N-]; CS(=O)(=O)CNC(=O)[CH]C=[N+]=[N-] + [H]; 3.219
acetoxy: CC(=O)OCNC(=O)CC=[N+]=[N-]; CC(=O)OCNC(=O)[CH]C=[N+]=[N-] + [H]; 3.234
cyclopropyl: [N-]=[N+]=CCC(=O)NCC1CC1; [N-]=[N+]=C[CH]C(=O)NCC1CC1 + [H]; 3.252
H: CNC(=O)CC=[N+]=[N-]; CNC(=O)[CH]C=[N+]=[N-] + [H]; 3.253
isopropyl: CC(C)CNC(=O)CC=[N+]=[N-]; CC(C)CNC(=O)[CH]C=[N+]=[N-] + [H]; 3.270
dimethylamino: CN(C)CNC(=O)CC=[N+]=[N-]; CN(C)CNC(=O)[CH]C=[N+]=[N-] + [H]; 3.333
benzyl: [N-]=[N+]=CCC(=O)NCCc1ccccc1; [N-]=[N+]=C[CH]C(=O)NCCc1ccccc1 + [H]; 3.334
fluoro: [N-]=[N+]=CCC(=O)NCF; [N-]=[N+]=C[CH]C(=O)NCF + [H]; 3.346